# Computed bond lengths and angles of SC1=C[C@@H]1CCl (gas phase, atoms numbered as in the SMILES, hydrogens last)

bond,length (Å)
S1-C2,1.713
C2=C3,1.300
C3-C4,1.508
C4-C5,1.500
C5-Cl6,1.800
C4-C2,1.494
S1-H7,1.338
C3-H8,1.072
C4-H9,1.088
C5-H10,1.086
C5-H11,1.086

angle,value (degrees)
S1-C2-C3,151.0
S1-C2-C4,144.1
C3-C2-C4,64.9
C2-C3-C4,63.8
C3-C4-C5,120.6
C3-C4-C2,51.3
C5-C4-C2,119.2
C4-C5-Cl6,110.2